## Calculated isomers (gas phase, 298.15 K)

### C9H13Cl2N3O4 (±3 kJ/mol)

isomer,ΔH relative to the lowest isomer listed (kJ/mol)
COc1c(N)nc(O)nc1O[C@@H](Cl)[C@@H](CCl)OC,0
C[C@@](NN)(c1cocn1)[C@](Cl)(OCCO)C(=O)Cl,162

### C11H14O3S (±1 kJ/mol)

isomer,ΔH relative to the lowest isomer listed (kJ/mol)
Cc1ccc([C@@H](O)C(=O)C[S@@](C)=O)cc1,0
Cc1ccc([C@@H](O)C(=O)C[S@](C)=O)cc1,4

### C14H23FN6O2 (±1.4 kJ/mol)

isomer,ΔH relative to the lowest isomer listed (kJ/mol)
CN(C)[C@@H]1[C@@H](NC(=O)[C@@H]2CCNC2)[C@H]1OCc1c(F)nnn1C,0
CN(C)[C@@H]1[C@@H](NC(=O)[C@H]2CCNC2)[C@@H]1OCc1c(F)nnn1C,8
CN(C)[C@@H]1[C@H](NC(=O)[C@@H]2CCNC2)[C@@H]1OCc1c(F)nnn1C,11
CN(C)[C@@H]1[C@@H](NC(=O)[C@@H]2CCNC2)[C@@H]1OCc1c(F)nnn1C,11

### C15H18N4 (±3 kJ/mol)

isomer,ΔH relative to the lowest isomer listed (kJ/mol)
c1ccc(NCCc2cc3c(nn2)CCCN3)cc1,0
Nc1cnncc1CN[C@@H]1CCCc2ccccc21,1
C(=C\n1ccnc1)/[C@@H]1CCCCCc2cncnc21,1
CCCCc1ccnnc1/N=C/c1ccc(N)cc1,22
C=Cc1cnc(/C(CN(C)C)=N/c2ccccc2)[nH]1,41